Bond dissociation enthalpies (computed, gas phase, 298.15 K, ±2 kJ/mol)

**CC(C)(C)CC(=O)CC(N)=O**

bond	radicals formed	bond dissociation enthalpy (kJ/mol)
C-C	[CH3] + C[C](C)CC(=O)CC(N)=O	356.2
C-C	C[C](C)C + [CH2]C(=O)CC(N)=O	336.3
C-C	[CH2]C(C)(C)C + NC(=O)C[C]=O	356.6
C-C	CC(C)(C)C[C]=O + [CH2]C(N)=O	336.2
C-C	[CH2]C(=O)CC(C)(C)C + N[C]=O	344.6
C-N	CC(C)(C)CC(=O)C[C]=O + [NH2]	422.4
C-H	[CH2]C(C)(C)CC(=O)CC(N)=O + [H]	426.4
C-H	CC(C)(C)[CH]C(=O)CC(N)=O + [H]	384.5
C-H	CC(C)(C)CC(=O)[CH]C(N)=O + [H]	379.7
N-H	CC(C)(C)CC(=O)CC([NH])=O + [H]	477.1

**CC(=O)Cn1ccnn1**

bond	radicals formed	bond dissociation enthalpy (kJ/mol)
C-C	[CH3] + O=[C]Cn1ccnn1	363.6
C-C	C[C]=O + [CH2]n1ccnn1	322.0
C-N	[CH2]C(C)=O + C1=CN=N[N]1	370.5
C-H	[CH2]C(=O)Cn1ccnn1 + [H]	401.2
C-H	CC(=O)[CH]n1ccnn1 + [H]	376.3
C-H	CC(=O)Cn1[c]cnn1 + [H]	507.2
C-H	CC(=O)Cn1c[c]nn1 + [H]	500.7

**CCc1cccc(S(=O)(=O)NC[N+](=O)[O-])c1**

bond	radicals formed	bond dissociation enthalpy (kJ/mol)
C-C	[CH3] + [CH2]c1cccc(S(=O)(=O)NC[N+](=O)[O-])c1	330.1
C-C	[CH2]C + O=[N+]([O-])CNS(=O)(=O)c1c[c]ccc1	436.7
C-S	CCc1c[c]ccc1 + O=[N+]([O-])CN[S](=O)=O	369.4
N-S	CCc1cccc([S](=O)=O)c1 + [NH]C[N+](=O)[O-]	311.2
C-N	CCc1cccc(S([NH])(=O)=O)c1 + [CH2][N+](=O)[O-]	382.0
C-H	[CH2]Cc1cccc(S(=O)(=O)NC[N+](=O)[O-])c1 + [H]	425.9
C-H	C[CH]c1cccc(S(=O)(=O)NC[N+](=O)[O-])c1 + [H]	369.0
C-H	CCc1[c]ccc(S(=O)(=O)NC[N+](=O)[O-])c1 + [H]	472.9
C-H	CCc1c[c]cc(S(=O)(=O)NC[N+](=O)[O-])c1 + [H]	473.5
C-H	CCc1cc[c]c(S(=O)(=O)NC[N+](=O)[O-])c1 + [H]	481.2
N-H	CCc1cccc(S(=O)(=O)[N]C[N+](=O)[O-])c1 + [H]	450.5
C-H	CCc1cccc(S(=O)(=O)N[CH][N+](=O)[O-])c1 + [H]	380.0
C-H	CCc1[c]c(S(=O)(=O)NC[N+](=O)[O-])ccc1 + [H]	478.0
C-N	[CH2]NS(=O)(=O)c1cccc(CC)c1 + O=[N+][O-]	243.1